Deprotonation enthalpies (computed, gas phase, 298.15 K, from a machine-learned potential, ±2 kJ/mol):

O=S(=O)(Nc1cccc2ccccc12)c1cccnc1:

ion formed                           atom  deprotonation enthalpy (kJ/mol)
O=S(=O)([N-]c1cccc2ccccc12)c1cccnc1  N     1367.7

NC(O)CC(F)F:

ion formed       atom  deprotonation enthalpy (kJ/mol)
NC([O-])CC(F)F   O     1508.0
[NH-]C(O)CC(F)F  N     1563.9